Tautomers, computed (isolated molecules, 298.15 K, machine-learned potential, ±0.5 kcal/mol)

tautomer A	tautomer B	ΔH (A to B) (kcal/mol)	ΔG (A to B) (kcal/mol)
CS(=O)(=O)c1c[nH]c(S(C)(=O)=O)n1	CS(=O)(=O)c1cnc(S(C)(=O)=O)[nH]1	1.7	1.7
Oc1ccc(F)cn1	O=c1ccc(F)c[nH]1	3.1	2.9